Heats of reaction (computed, isolated molecules, 298.15 K, ±0.02 eV):

reaction	type	heat of reaction (eV)	ΔG (eV)	log10 K
O=C(O)OCC(F)F + methane (C) ⇌ CC(F)F + COC(=O)O	exchange of groups with methane	0.014	-0.079	1.3
O=C(O)OCC1CCC1 + hydrogen ([H][H]) ⇌ CCC(C)COC(=O)O	opening of the four-membered ring with hydrogen	-1.530	-1.219	20.6
O=C(O)OCCCl + chlorine (ClCl) ⇌ O=C(O)OCC(Cl)Cl + hydrogen chloride (Cl)	chlorination of a saturated carbon	-1.140	-1.103	18.6
O=C(O)OCF + chlorine (ClCl) ⇌ O=C(O)OC(F)Cl + hydrogen chloride (Cl)	chlorination of a saturated carbon	-1.200	-1.180	19.9
O=C(O)OCO + methylamine (CN) ⇌ CNC(=O)OCO + water (O)	condensation of the acid with methylamine	-0.421	-0.413	7.0
O=C(O)OCS + methylamine (CN) ⇌ CNC(=O)OCS + water (O)	condensation of the acid with methylamine	-0.417	-0.412	7.0
O=C(O)OC[N+](=O)[O-] + methylamine (CN) ⇌ CNC(=O)OC[N+](=O)[O-] + water (O)	condensation of the acid with methylamine	-0.486	-0.476	8.0
O=C(O)OC[SiH3] + chlorine (ClCl) ⇌ O=C(O)OC([SiH3])Cl + hydrogen chloride (Cl)	chlorination of a saturated carbon	-1.228	-1.171	19.8
C#CCCOC(=O)OC + water (O) ⇌ (2-hydroxyethyl)acetylene (C#CCCO) + COC(=O)O	hydrolysis of the C(=O)-O bond	0.123	0.073	-1.2
C=C(C)COC(=O)OC + hydrogen bromide (Br) ⇌ COC(=O)OCC(C)CBr	addition of hydrogen bromide to the C=C bond	-0.721	-0.231	3.9
C=CCOC(=O)OCN + bromine (BrBr) ⇌ NCOC(=O)OCC(Br)CBr	addition of bromine to the C=C bond	-1.248	-0.727	12.3
CCCOC(=O)OC + methane (C) ⇌ propane (CCC) + dimethyl carbonate (COC(=O)OC)	exchange of groups with methane	0.246	0.194	-3.3